**Reaction thermochemistry (calculated, gas phase, 298.15 K, ±3 kJ/mol)**

| reaction | heat of reaction (kJ/mol) | Gibbs energy of reaction (kJ/mol) |
| --- | --- | --- |
| CC(C)C(C)CC(C)(C)C + C = CC + CCC(C)CC(C)(C)C | 13.6 | 8.6 |
| CC(C)C(C)CC(C)(C)C + ClCl = CC(CCl)C(C)CC(C)(C)C + Cl | -123.3 | -119.8 |
| CC(C)C(C)CC(C)(C)C + ClCl = CC(C)C(C)(Cl)CC(C)(C)C + Cl | -124.9 | -118.4 |